**Acidities of Cc1ccc2cccc(S)c2c1 (computed, isolated molecules, 298.15 K, machine-learned potential, ±0.5 kcal/mol)**

ion formed: atom, deprotonation enthalpy (kcal/mol)
Cc1ccc2cccc([S-])c2c1: S, 336.0